# Effects of one substituent, computed (gas phase, 298.15 K, ±0.6 kcal/mol)

## Bond dissociation enthalpy

substituent: molecule, product, bond dissociation enthalpy (kcal/mol)
- phenyl: CC(C)CC(C)Cc1ccccc1, C[CH]CC(C)C + [CH2]c1ccccc1, 75.8
- benzyl: CC(C)CC(C)CCc1ccccc1, C[CH]CC(C)C + [CH2]Cc1ccccc1, 87.8
- formyl: CC(C)CC(C)CC=O, C[CH]CC(C)C + [CH2]C=O, 80.7
- H: CC(C)CC(C)C, [CH3] + C[CH]CC(C)C, 87.7
- chloro: CC(C)CC(C)CCl, C[CH]CC(C)C + [CH2]Cl, 87.2
- methylsulfonyl: CC(C)CC(C)CS(C)(=O)=O, C[CH]CC(C)C + [CH2]S(C)(=O)=O, 90.4
- methoxycarbonyl: COC(=O)CC(C)CC(C)C, [CH2]C(=O)OC + C[CH]CC(C)C, 84.2
- trifluoromethyl: CC(C)CC(C)CC(F)(F)F, C[CH]CC(C)C + [CH2]C(F)(F)F, 90.0

- benzyl: CSc1cccnc1Cc1ccccc1, CSc1cc[c]nc1Cc1ccccc1 + [H], 107.3
- trifluoromethyl: CSc1cccnc1C(F)(F)F, CSc1cc[c]nc1C(F)(F)F + [H], 108.3
- nitro: CSc1cccnc1[N+](=O)[O-], CSc1cc[c]nc1[N+](=O)[O-] + [H], 109.6
- amino: CSc1cccnc1N, CSc1cc[c]nc1N + [H], 107.6
- carbamoyl: CSc1cccnc1C(N)=O, CSc1cc[c]nc1C(N)=O + [H], 108.0
- acetoxy: CSc1cccnc1OC(C)=O, CSc1cc[c]nc1OC(C)=O + [H], 108.5
- aminomethyl: CSc1cccnc1CN, CSc1cc[c]nc1CN + [H], 108.1
- methylthio: CSc1cccnc1SC, CSc1cc[c]nc1SC + [H], 107.6

## Deprotonation enthalpy

substituent: molecule, product, deprotonation enthalpy (kcal/mol)
- vinyl: C=CC(C)CC(=O)OC, C=CC(C)[CH-]C(=O)OC, 368.7
- methyl: COC(=O)CC(C)C, COC(=O)[CH-]C(C)C, 371.6
- ethyl: CCC(C)CC(=O)OC, CCC(C)[CH-]C(=O)OC, 370.8
- isopropyl: COC(=O)CC(C)C(C)C, COC(=O)[CH-]C(C)C(C)C, 368.6
- hydroxymethyl: COC(=O)CC(C)CO, COC(=O)[CH-]C(C)CO, 361.2
- acetoxy: COC(=O)CC(C)OC(C)=O, COC(=O)[CH-]C(C)OC(C)=O, 360.9
- methylperoxy: COOC(C)CC(=O)OC, COOC(C)[CH-]C(=O)OC, 361.8
- tert-butyl: COC(=O)CC(C)C(C)(C)C, COC(=O)[CH-]C(C)C(C)(C)C, 367.8